Enthalpies of homolysis, computed (isolated molecules, 298.15 K, ±0.02 eV):

NN1CCOC(O)C1:

bond	radicals formed	enthalpy of homolysis (eV)
N-N	[NH2] + OC1C[N]CCO1	2.815
C-O	NN1C[CH]OCC1 + [OH]	4.330
N-H	[NH]N1CCOC(O)C1 + [H]	3.570
C-H	NN1[CH]COC(O)C1 + [H]	4.117
C-H	NN1C[CH]OC(O)C1 + [H]	4.184
C-H	NN1CCO[C](O)C1 + [H]	4.138
O-H	NN1CCOC([O])C1 + [H]	4.591
C-H	NN1[CH]C(O)OCC1 + [H]	4.085

CN(C)C1CCO1:

bond	radicals formed	enthalpy of homolysis (eV)
C-N	[CH3] + C[N]C1CCO1	3.488
C-N	C[N]C + [CH]1CCO1	3.616
C-H	[CH2]N(C)C1CCO1 + [H]	4.063
C-H	CN(C)[C]1CCO1 + [H]	4.062
C-H	CN(C)C1[CH]CO1 + [H]	4.396
C-H	CN(C)C1C[CH]O1 + [H]	4.122

O=C(O)C(Br)C(=O)O:

bond	radicals formed	enthalpy of homolysis (eV)
C-O	O=[C]C(Br)C(=O)O + [OH]	4.675
C-C	O=[C]O + O=C(O)[CH]Br	3.421
C-Br	O=C(O)[CH]C(=O)O + [Br]	2.411
O-H	[O]C(=O)C(Br)C(=O)O + [H]	4.805
C-H	O=C(O)[C](Br)C(=O)O + [H]	3.858